Calculated geometry and vibrations of OC[C@@H]1CCC[C@H](F)C1, C7H13FO (gas phase, Å, at the energy minimum):

Harmonic vibrations (cm^-1): 97, 134, 161, 194, 241, 276, 332, 391, 407, 446, 475, 498, 550, 806, 862, 888, 900, 932, 960, 993, 1034, 1060, 1079, 1090, 1118, 1131, 1172, 1182, 1219, 1250, 1267, 1288, 1297, 1311, 1329, 1346, 1381, 1391, 1397, 1412, 1413, 1459, 1491, 1493, 1500, 1515, 1526, 2992, 3009, 3016, 3026, 3028, 3035, 3039, 3045, 3070, 3086, 3099, 3115, 3863
Zero-point energy: 123.1 kcal/mol
Entropy at 298.15 K (vibrations below 60 cm^-1 counted as 60): 386.0 J/(mol K)
Rotational constants (GHz): 2.377, 1.118, 0.807

22
OC[C@@H]1CCC[C@H](F)C1
H 1.242 -1.274 1.460
H 1.270 -1.811 -0.953
C 1.010 -0.498 0.728
H 1.714 -0.039 -2.639
C -0.204 0.369 -1.777
O -2.520 0.076 1.808
C -0.502 -0.326 0.607
H -1.915 0.822 -0.564
H -2.904 0.305 2.655
H 1.445 0.435 1.102
F -0.495 1.372 -2.703
H -0.645 -0.551 -2.170
C 1.639 -0.837 -0.619
C 1.296 0.220 -1.666
C -0.837 0.725 -0.451
H 1.714 1.186 -1.372
C -1.107 0.036 1.947
H 2.721 -0.927 -0.522
H -0.939 -1.283 0.301
H -0.445 1.696 -0.134
H -0.722 1.011 2.267
H -0.814 -0.708 2.694